Heats of reaction, computed (gas phase, 298.15 K, ±0.03 eV):

reaction                                                                                                      reaction enthalpy (eV)  ΔG (eV)  log10 K
COCOc1cccc(N)c1Cl + Cl (hydrogen chloride) -> COCOc1cccc(N)c1 + ClCl (chlorine)                               1.255                   1.222    -20.7
COCOc1cccc(N)c1[N+](=O)[O-] + O (water) -> COCOc1cccc(N)c1 + O[N+](=O)[O-] (nitric acid)                      1.168                   1.089    -18.4
COCOc1ccc([N+](=O)[O-])c(N)c1 + O (water) -> COCOc1cccc(N)c1 + O[N+](=O)[O-] (nitric acid)                    1.469                   1.395    -23.6
COCOc1ccc(Cl)c(N)c1 + Cl (hydrogen chloride) -> COCOc1cccc(N)c1 + ClCl (chlorine)                             1.317                   1.285    -21.7
COCOc1cccc(O)c1[N+](=O)[O-] + O (water) -> COCOc1cccc(O)c1 + O[N+](=O)[O-] (nitric acid)                      1.197                   1.108    -18.7
COCOc1cc(O)cc(Cl)c1 + Cl (hydrogen chloride) -> COCOc1cccc(O)c1 + ClCl (chlorine)                             1.269                   1.243    -21.0
Oc1cccc(OCOCCl)c1 + Cl (hydrogen chloride) -> COCOc1cccc(O)c1 + ClCl (chlorine)                               1.369                   1.328    -22.5
COCOc1cc(O)ccc1[N+](=O)[O-] + O (water) -> COCOc1cccc(O)c1 + O[N+](=O)[O-] (nitric acid)                      1.111                   1.052    -17.8
COCOc1cc(OC(C)=O)cc([N+](=O)[O-])c1 + O (water) -> COCOc1cccc(OC(C)=O)c1 + O[N+](=O)[O-] (nitric acid)        1.297                   1.225    -20.7
CC(=O)O (acetic acid) + COCOc1cccc(O)c1 -> COCOc1cccc(OC(C)=O)c1 + O (water)                                  0.089                   0.145    -2.4
COCOc1ccc(Cl)c(OC(C)=O)c1 + Cl (hydrogen chloride) -> COCOc1cccc(OC(C)=O)c1 + ClCl (chlorine)                 1.216                   1.184    -20.0
CC (ethane) + COCOc1cccc(OC=O)c1 -> COCOc1cccc(OC(C)=O)c1 + C (methane)                                       -0.450                  -0.441   7.5
COCOc1cc([N+](=O)[O-])cc(S(C)(=O)=O)c1 + O (water) -> COCOc1cccc(S(C)(=O)=O)c1 + O[N+](=O)[O-] (nitric acid)  1.222                   1.156    -19.5
COCOc1cccc(S(=O)(=O)CCl)c1 + Cl (hydrogen chloride) -> COCOc1cccc(S(C)(=O)=O)c1 + ClCl (chlorine)             1.000                   0.967    -16.3
COCOc1cc(S(C)(=O)=O)ccc1[N+](=O)[O-] + O (water) -> COCOc1cccc(S(C)(=O)=O)c1 + O[N+](=O)[O-] (nitric acid)    1.003                   0.949    -16.0
COCOc1cccc(S(C)(=O)=O)c1Cl + Cl (hydrogen chloride) -> COCOc1cccc(S(C)(=O)=O)c1 + ClCl (chlorine)             1.022                   0.981    -16.6